Bond dissociation enthalpies of CS(=O)(=O)CC(=O)OP(=O)(O)O (calculated, isolated molecules, 298.15 K, from a machine-learned potential, ±0.02 eV)

bond	radicals formed	bond dissociation enthalpy (eV)
C-S	[CH3] + O=C(C[S](=O)=O)OP(=O)(O)O	3.288
C-S	C[S](=O)=O + [CH2]C(=O)OP(=O)(O)O	2.836
C-C	[CH2]S(C)(=O)=O + O=[C]OP(=O)(O)O	4.182
C-O	CS(=O)(=O)C[C]=O + [O]P(=O)(O)O	4.476
O-P	CS(=O)(=O)CC([O])=O + O=[P](O)O	4.917
O-P	CS(=O)(=O)CC(=O)O[P](=O)O + [OH]	5.447
C-H	[CH2]S(=O)(=O)CC(=O)OP(=O)(O)O + [H]	4.559
C-H	CS(=O)(=O)[CH]C(=O)OP(=O)(O)O + [H]	4.370
O-H	CS(=O)(=O)CC(=O)OP([O])(=O)O + [H]	5.145